Enthalpies of isomers (computed, isolated molecules, 298.15 K):

C20H27NOS2 (±1.4 kJ/mol)

isomer	ΔH relative to the lowest isomer listed (kJ/mol)
O=C(N[C@@H]1C[C@H]2SCC[C@@H]2C[C@@H]2CCSCC[C@H]21)c1ccccc1	0
O=C(N[C@@H]1C[C@@H]2SCC[C@@H]2C[C@H]2CCSCC[C@H]21)c1ccccc1	5
O=C(N[C@@H]1C[C@H]2SCC[C@H]2C[C@@H]2CCSCC[C@H]21)c1ccccc1	10
O=C(N[C@@H]1C[C@H]2SCC[C@H]2C[C@@H]2CCSCC[C@@H]21)c1ccccc1	10

C15H23N3O4 (±4 kJ/mol)

isomer	ΔH relative to the lowest isomer listed (kJ/mol)
COc1cccc(N(C)[C@@]2(OC)CCN[C@@H]2CN)c1C(=O)O	0
COC(=O)[C@@]1(C(=O)c2ncon2)CCN(C(C)(C)C)[C@H](C)C1	28

C5H8BFO2 (±0.8 kJ/mol)

isomer	ΔH relative to the lowest isomer listed (kJ/mol)
C=C(/C=C/B(O)O)CF	0
C=C(/C=C\B(O)O)CF	13